## Proton affinities, computed (isolated molecules, 298.15 K, machine-learned potential, ±0.02 eV)

### COC(CCC#N)=NCO

| ion formed | atom | proton affinity (eV) |
| --- | --- | --- |
| COC(CCC#N)=[NH+]CO | N | 9.731 |
| COC(CCC#N)=NC[OH2+] | O | 8.930 |
| COC(CCC#[NH+])=NCO | N | 8.430 |
| C[OH+]C(CCC#N)=NCO | O | 8.343 |

### COC(CCC#N)=NCc1ccc(C#N)cc1

| ion formed | atom | proton affinity (eV) |
| --- | --- | --- |
| COC(CCC#N)=[NH+]Cc1ccc(C#N)cc1 | N | 9.638 |
| COC(CCC#N)=NCc1ccc(C#[NH+])cc1 | N | 8.791 |
| COC(CCC#[NH+])=NCc1ccc(C#N)cc1 | N | 8.258 |